**Calculated effects of one substituent (isolated molecules, 298.15 K, ±0.5 kcal/mol)**

Bond dissociation enthalpy:

{"substituent": "isopropenyl", "molecule": "C=C(C)COCB(O)O", "product": "C=C(C)CO[CH]B(O)O + [H]", "bond_dissociation_enthalpy_kcal_per_mol": 88.0}
{"substituent": "phenoxy", "molecule": "OB(O)COCOc1ccccc1", "product": "OB(O)[CH]OCOc1ccccc1 + [H]", "bond_dissociation_enthalpy_kcal_per_mol": 89.7}
{"substituent": "phenyl", "molecule": "OB(O)COCc1ccccc1", "product": "OB(O)[CH]OCc1ccccc1 + [H]", "bond_dissociation_enthalpy_kcal_per_mol": 88.5}
{"substituent": "H", "molecule": "COCB(O)O", "product": "CO[CH]B(O)O + [H]", "bond_dissociation_enthalpy_kcal_per_mol": 88.0}
{"substituent": "4-(trifluoromethyl)phenyl", "molecule": "OB(O)COCc1ccc(C(F)(F)F)cc1", "product": "OB(O)[CH]OCc1ccc(C(F)(F)F)cc1 + [H]", "bond_dissociation_enthalpy_kcal_per_mol": 88.7}
{"substituent": "methoxy", "molecule": "COCOCB(O)O", "product": "COCO[CH]B(O)O + [H]", "bond_dissociation_enthalpy_kcal_per_mol": 88.9}

{"substituent": "bromo", "molecule": "CCCOc1cccc(Br)c1", "product": "CCCOc1cc[c]c(Br)c1 + [H]", "bond_dissociation_enthalpy_kcal_per_mol": 115.0}
{"substituent": "mercapto", "molecule": "CCCOc1cccc(S)c1", "product": "CCCOc1cc[c]c(S)c1 + [H]", "bond_dissociation_enthalpy_kcal_per_mol": 113.9}
{"substituent": "carboxy", "molecule": "CCCOc1cccc(C(=O)O)c1", "product": "CCCOc1cc[c]c(C(=O)O)c1 + [H]", "bond_dissociation_enthalpy_kcal_per_mol": 114.8}
{"substituent": "methylsulfonyl", "molecule": "CCCOc1cccc(S(C)(=O)=O)c1", "product": "CCCOc1cc[c]c(S(C)(=O)=O)c1 + [H]", "bond_dissociation_enthalpy_kcal_per_mol": 115.4}
{"substituent": "carbamoyl", "molecule": "CCCOc1cccc(C(N)=O)c1", "product": "CCCOc1cc[c]c(C(N)=O)c1 + [H]", "bond_dissociation_enthalpy_kcal_per_mol": 111.8}
{"substituent": "isopropyl", "molecule": "CCCOc1cccc(C(C)C)c1", "product": "CCCOc1cc[c]c(C(C)C)c1 + [H]", "bond_dissociation_enthalpy_kcal_per_mol": 113.0}
{"substituent": "vinyl", "molecule": "C=Cc1cccc(OCCC)c1", "product": "C=Cc1[c]ccc(OCCC)c1 + [H]", "bond_dissociation_enthalpy_kcal_per_mol": 113.1}
{"substituent": "amino", "molecule": "CCCOc1cccc(N)c1", "product": "CCCOc1cc[c]c(N)c1 + [H]", "bond_dissociation_enthalpy_kcal_per_mol": 114.2}
{"substituent": "tert-butyl", "molecule": "CCCOc1cccc(C(C)(C)C)c1", "product": "CCCOc1cc[c]c(C(C)(C)C)c1 + [H]", "bond_dissociation_enthalpy_kcal_per_mol": 112.3}
{"substituent": "hydroxymethyl", "molecule": "CCCOc1cccc(CO)c1", "product": "CCCOc1cc[c]c(CO)c1 + [H]", "bond_dissociation_enthalpy_kcal_per_mol": 113.7}
{"substituent": "methoxy", "molecule": "CCCOc1cccc(OC)c1", "product": "CCCOc1cc[c]c(OC)c1 + [H]", "bond_dissociation_enthalpy_kcal_per_mol": 113.6}
{"substituent": "acetamido", "molecule": "CCCOc1cccc(NC(C)=O)c1", "product": "CCCOc1cc[c]c(NC(C)=O)c1 + [H]", "bond_dissociation_enthalpy_kcal_per_mol": 114.0}

Deprotonation enthalpy:

{"substituent": "methoxy", "molecule": "COCC(=O)Nc1cccc(OC)c1", "product": "COCC(=O)[N-]c1cccc(OC)c1", "deprotonation_enthalpy_kcal_per_mol": 347.9}
{"substituent": "acetamido", "molecule": "COCC(=O)Nc1cccc(NC(C)=O)c1", "product": "COCC(=O)[N-]c1cccc(NC(C)=O)c1", "deprotonation_enthalpy_kcal_per_mol": 343.6}
{"substituent": "nitro", "molecule": "COCC(=O)Nc1cccc([N+](=O)[O-])c1", "product": "COCC(=O)[N-]c1cccc([N+](=O)[O-])c1", "deprotonation_enthalpy_kcal_per_mol": 337.9}
{"substituent": "dimethylamino", "molecule": "COCC(=O)Nc1cccc(N(C)C)c1", "product": "COCC(=O)[N-]c1cccc(N(C)C)c1", "deprotonation_enthalpy_kcal_per_mol": 349.9}
{"substituent": "methyl", "molecule": "COCC(=O)Nc1cccc(C)c1", "product": "COCC(=O)[N-]c1cccc(C)c1", "deprotonation_enthalpy_kcal_per_mol": 348.9}
{"substituent": "methylsulfonyl", "molecule": "COCC(=O)Nc1cccc(S(C)(=O)=O)c1", "product": "COCC(=O)[N-]c1cccc(S(C)(=O)=O)c1", "deprotonation_enthalpy_kcal_per_mol": 338.6}
{"substituent": "hydroxy", "molecule": "COCC(=O)Nc1cccc(O)c1", "product": "COCC(=O)[N-]c1cccc(O)c1", "deprotonation_enthalpy_kcal_per_mol": 346.4}
{"substituent": "vinyl", "molecule": "C=Cc1cccc(NC(=O)COC)c1", "product": "C=Cc1cccc([N-]C(=O)COC)c1", "deprotonation_enthalpy_kcal_per_mol": 346.7}
{"substituent": "mercapto", "molecule": "COCC(=O)Nc1cccc(S)c1", "product": "COCC(=O)[N-]c1cccc(S)c1", "deprotonation_enthalpy_kcal_per_mol": 345.5}
{"substituent": "fluoro", "molecule": "COCC(=O)Nc1cccc(F)c1", "product": "COCC(=O)[N-]c1cccc(F)c1", "deprotonation_enthalpy_kcal_per_mol": 344.3}
{"substituent": "trifluoromethyl", "molecule": "COCC(=O)Nc1cccc(C(F)(F)F)c1", "product": "COCC(=O)[N-]c1cccc(C(F)(F)F)c1", "deprotonation_enthalpy_kcal_per_mol": 341.0}
{"substituent": "phenyl", "molecule": "COCC(=O)Nc1cccc(-c2ccccc2)c1", "product": "COCC(=O)[N-]c1cccc(-c2ccccc2)c1", "deprotonation_enthalpy_kcal_per_mol": 345.9}